# Bond dissociation enthalpies (computed, gas phase, 298.15 K, ±0.02 eV)

## COCC=NCO

{"bond": "O-H", "radicals_formed": "COCC=NC[O] + [H]", "bond_dissociation_enthalpy_ev": 4.524}
{"bond": "C-H", "radicals_formed": "COC[C]=NCO + [H]", "bond_dissociation_enthalpy_ev": 4.219}
{"bond": "C-H", "radicals_formed": "[CH2]OCC=NCO + [H]", "bond_dissociation_enthalpy_ev": 4.184}
{"bond": "C-C", "radicals_formed": "[CH2]OC + [CH]=NCO", "bond_dissociation_enthalpy_ev": 3.725}
{"bond": "C-O", "radicals_formed": "[CH2]N=CCOC + [OH]", "bond_dissociation_enthalpy_ev": 3.682}
{"bond": "C-O", "radicals_formed": "[CH3] + [O]CC=NCO", "bond_dissociation_enthalpy_ev": 3.590}
{"bond": "C-H", "radicals_formed": "CO[CH]C=NCO + [H]", "bond_dissociation_enthalpy_ev": 3.552}
{"bond": "C-H", "radicals_formed": "COCC=N[CH]O + [H]", "bond_dissociation_enthalpy_ev": 3.374}
{"bond": "C-N", "radicals_formed": "COCC=[N] + [CH2]O", "bond_dissociation_enthalpy_ev": 3.229}
{"bond": "C-O", "radicals_formed": "C[O] + [CH2]C=NCO", "bond_dissociation_enthalpy_ev": 3.160}

## COCC=NCOC

{"bond": "C-H", "radicals_formed": "COC[C]=NCOC + [H]", "bond_dissociation_enthalpy_ev": 4.235}
{"bond": "C-H", "radicals_formed": "[CH2]OCN=CCOC + [H]", "bond_dissociation_enthalpy_ev": 4.192}
{"bond": "C-H", "radicals_formed": "[CH2]OCC=NCOC + [H]", "bond_dissociation_enthalpy_ev": 4.169}
{"bond": "C-C", "radicals_formed": "[CH2]OC + [CH]=NCOC", "bond_dissociation_enthalpy_ev": 3.729}
{"bond": "C-O", "radicals_formed": "[CH3] + COCN=CC[O]", "bond_dissociation_enthalpy_ev": 3.616}
{"bond": "C-O", "radicals_formed": "COCC=NC[O] + [CH3]", "bond_dissociation_enthalpy_ev": 3.584}
{"bond": "C-H", "radicals_formed": "CO[CH]C=NCOC + [H]", "bond_dissociation_enthalpy_ev": 3.582}
{"bond": "C-H", "radicals_formed": "CO[CH]N=CCOC + [H]", "bond_dissociation_enthalpy_ev": 3.404}
{"bond": "C-O", "radicals_formed": "[CH2]N=CCOC + C[O]", "bond_dissociation_enthalpy_ev": 3.302}
{"bond": "C-N", "radicals_formed": "COCC=[N] + [CH2]OC", "bond_dissociation_enthalpy_ev": 3.212}
{"bond": "C-O", "radicals_formed": "C[O] + [CH2]C=NCOC", "bond_dissociation_enthalpy_ev": 3.164}

## COCC=NCOC(C)=O

{"bond": "C-H", "radicals_formed": "COC[C]=NCOC(C)=O + [H]", "bond_dissociation_enthalpy_ev": 4.279}
{"bond": "C-H", "radicals_formed": "[CH2]C(=O)OCN=CCOC + [H]", "bond_dissociation_enthalpy_ev": 4.276}
{"bond": "C-O", "radicals_formed": "COCC=NC[O] + C[C]=O", "bond_dissociation_enthalpy_ev": 4.255}
{"bond": "C-H", "radicals_formed": "[CH2]OCC=NCOC(C)=O + [H]", "bond_dissociation_enthalpy_ev": 4.205}
{"bond": "C-C", "radicals_formed": "COCC=NCO[C]=O + [CH3]", "bond_dissociation_enthalpy_ev": 4.116}
{"bond": "C-C", "radicals_formed": "[CH2]OC + [CH]=NCOC(C)=O", "bond_dissociation_enthalpy_ev": 3.784}
{"bond": "C-H", "radicals_formed": "COCC=N[CH]OC(C)=O + [H]", "bond_dissociation_enthalpy_ev": 3.759}
{"bond": "C-O", "radicals_formed": "[CH3] + CC(=O)OCN=CC[O]", "bond_dissociation_enthalpy_ev": 3.661}
{"bond": "C-H", "radicals_formed": "CO[CH]C=NCOC(C)=O + [H]", "bond_dissociation_enthalpy_ev": 3.577}
{"bond": "C-O", "radicals_formed": "[CH2]N=CCOC + CC([O])=O", "bond_dissociation_enthalpy_ev": 3.411}
{"bond": "C-N", "radicals_formed": "COCC=[N] + [CH2]OC(C)=O", "bond_dissociation_enthalpy_ev": 3.304}
{"bond": "C-O", "radicals_formed": "C[O] + [CH2]C=NCOC(C)=O", "bond_dissociation_enthalpy_ev": 3.200}

## COCC=NC[N+](=O)[O-]

{"bond": "C-H", "radicals_formed": "COC[C]=NC[N+](=O)[O-] + [H]", "bond_dissociation_enthalpy_ev": 4.241}
{"bond": "C-H", "radicals_formed": "[CH2]OCC=NC[N+](=O)[O-] + [H]", "bond_dissociation_enthalpy_ev": 4.209}
{"bond": "C-C", "radicals_formed": "[CH2]OC + [CH]=NC[N+](=O)[O-]", "bond_dissociation_enthalpy_ev": 3.799}
{"bond": "C-H", "radicals_formed": "COCC=N[CH][N+](=O)[O-] + [H]", "bond_dissociation_enthalpy_ev": 3.758}
{"bond": "C-O", "radicals_formed": "[CH3] + [O]CC=NC[N+](=O)[O-]", "bond_dissociation_enthalpy_ev": 3.662}
{"bond": "C-H", "radicals_formed": "CO[CH]C=NC[N+](=O)[O-] + [H]", "bond_dissociation_enthalpy_ev": 3.518}
{"bond": "C-O", "radicals_formed": "C[O] + [CH2]C=NC[N+](=O)[O-]", "bond_dissociation_enthalpy_ev": 3.187}
{"bond": "C-N", "radicals_formed": "COCC=[N] + [CH2][N+](=O)[O-]", "bond_dissociation_enthalpy_ev": 3.185}
{"bond": "C-N", "radicals_formed": "[CH2]N=CCOC + O=[N+][O-]", "bond_dissociation_enthalpy_ev": 2.063}